## Conformers (calculated, isolated molecules, atoms numbered as in the SMILES, hydrogens last, machine-learned potential, ±0.4 kJ/mol)

### CSCNc1cccc([N+](=O)[O-])c1

conformer	shape	energy above the lowest (kJ/mol)
1	C1-S2-C3-N4 -61°; S2-C3-N4-C5 -62°; C3-N4-C5-C6 -18°; C8-C9-N10-O11 178°	0.0
2	C1-S2-C3-N4 -63°; S2-C3-N4-C5 -62°; C3-N4-C5-C6 164°; C8-C9-N10-O11 -1°	0.5
3	C1-S2-C3-N4 -71°; S2-C3-N4-C5 -176°; C3-N4-C5-C6 165°; C8-C9-N10-O11 180°	1.9
4	C1-S2-C3-N4 -70°; S2-C3-N4-C5 -175°; C3-N4-C5-C6 -18°; C8-C9-N10-O11 179°	3.2
5	C1-S2-C3-N4 -61°; S2-C3-N4-C5 -77°; C3-N4-C5-C6 -173°; C8-C9-N10-O11 180°	3.3

### CSc1cccc(NCC(=O)O)c1

conformer	shape	energy above the lowest (kJ/mol)
1	C1-S2-C3-C4 0°; C6-C7-N8-C9 163°; C7-N8-C9-C10 -161°; N8-C9-C10-O11 12°; C9-C10-O12-H23 -178°	0.0
2	C1-S2-C3-C4 -179°; C6-C7-N8-C9 -20°; C7-N8-C9-C10 -162°; N8-C9-C10-O11 11°; C9-C10-O12-H23 -178°	0.6
3	C1-S2-C3-C4 -112°; C6-C7-N8-C9 -162°; C7-N8-C9-C10 162°; N8-C9-C10-O11 -11°; C9-C10-O12-H23 178°	5.0
4	C1-S2-C3-C4 62°; C6-C7-N8-C9 19°; C7-N8-C9-C10 162°; N8-C9-C10-O11 -11°; C9-C10-O12-H23 178°	5.2
5	C1-S2-C3-C4 -129°; C6-C7-N8-C9 166°; C7-N8-C9-C10 -63°; N8-C9-C10-O11 -25°; C9-C10-O12-H23 176°	8.3

### CSc1cccc(NCCc2ccccc2)c1

conformer	shape	energy above the lowest (kJ/mol)
1	C1-S2-C3-C4 -1°; C6-C7-N8-C9 157°; C7-N8-C9-C10 -63°; N8-C9-C10-C11 -60°; C9-C10-C11-C12 -90°	0.0
2	C1-S2-C3-C4 -179°; C6-C7-N8-C9 -32°; C7-N8-C9-C10 -62°; N8-C9-C10-C11 -57°; C9-C10-C11-C12 -80°	0.3
3	C1-S2-C3-C4 122°; C6-C7-N8-C9 156°; C7-N8-C9-C10 -64°; N8-C9-C10-C11 -58°; C9-C10-C11-C12 -84°	4.4
4	C1-S2-C3-C4 67°; C6-C7-N8-C9 156°; C7-N8-C9-C10 -64°; N8-C9-C10-C11 -58°; C9-C10-C11-C12 -84°	4.5
5	C1-S2-C3-C4 85°; C6-C7-N8-C9 156°; C7-N8-C9-C10 -64°; N8-C9-C10-C11 -57°; C9-C10-C11-C12 93°	4.7